Binding of pairs of molecules, calculated (gas phase, best geometry found, against the relaxed molecules far apart, from a machine-learned potential, ±0.004 eV)

pair                                                             energy gained on contact (eV)
N#CCC(Cl)Cl with F (hydrogen fluoride)                           0.348
C[C@@H](O)CCO with Oc1ccccc1 (phenol)                            0.443
C[N+](C)(C)C (tetramethylammonium) with CN(C)C (trimethylamine)  0.519
CC(C)CCF with CC(N)=O (acetamide)                                0.201